**Geometry, computed (gas phase, Å, at the energy minimum)**

45
C15H26O4
C -1.5988 2.2023 2.1051
O 0.5037 1.2976 0.3673
C -0.5346 3.1459 1.5467
H -2.7871 3.9604 2.4923
C 0.6192 -1.4512 -0.1949
H 3.2690 -0.5137 -3.2784
H 1.4902 3.0038 0.7797
H 1.4917 -0.0194 -1.5367
H 0.4684 -1.2263 -2.3091
C -3.8804 2.6793 1.1423
H -1.2263 1.8223 3.0620
O 3.4709 -1.7161 -0.8750
O -0.5681 -0.6824 0.0308
C -2.9521 2.8931 2.3369
H -1.6441 1.6016 -0.9193
O -3.1359 2.6495 -0.0584
H -3.0767 0.6409 -0.5260
H 1.2018 -4.8376 -0.4522
C 2.1111 -3.4097 -1.7843
H 1.3361 -1.2347 0.6024
C -2.4110 1.4312 -0.1679
C 3.0021 -1.5714 -3.2379
H 1.4174 -3.6415 -2.5969
H -0.5215 -3.1016 -0.9084
H 3.0216 -3.9862 -1.9545
H -0.3272 3.9406 2.2674
H -0.8973 3.6118 0.6299
H 1.1675 1.9891 2.1958
H -2.3922 0.2551 1.6539
H -0.1742 -3.1652 0.8157
C 0.7423 2.3776 1.2606
H -4.4408 1.7422 1.2495
H 2.2174 -3.6469 0.3446
H -4.6006 3.4891 1.0486
C 0.2538 -2.9220 -0.1575
C -0.4111 0.3656 0.9183
C 1.4797 -3.7831 -0.4479
C -1.7669 1.0045 1.1627
C 1.2280 -1.0789 -1.5364
H -3.4310 2.5059 3.2381
H 3.6642 -0.7755 -0.8519
H 2.2602 -1.7615 -4.0134
H 3.8926 -2.1618 -3.4491
H 0.0138 0.0051 1.8717
C 2.4551 -1.9277 -1.8659
SMILES: C[C@]1(O)CCC[C@H](O[C@H]2OCC[C@H]3CCOC[C@H]32)C1

45
C15H26O4
O 1.4034 -3.3762 0.6988
H -2.4005 -0.5995 1.1333
H 4.0076 -1.4917 1.2159
C -2.2003 -0.5152 0.0607
H -4.2989 1.1518 0.8195
H -4.8906 1.4875 -0.8063
H 2.0720 -2.5790 2.4793
C 2.6662 0.9352 -0.6752
C 1.4324 -2.3090 1.6290
H -0.9038 2.6750 0.1428
C -4.0068 1.2042 -0.2327
H -3.2774 -0.1147 -1.7588
H 2.5909 -4.5167 -0.4599
H 1.9989 -0.2548 1.7685
H -4.2387 -0.9178 -0.5285
H -2.7509 4.4164 0.0309
H 0.4118 -2.1832 1.9867
C 0.9480 -0.5329 -0.0575
C -3.4921 3.6254 0.1597
C 3.3319 -1.2485 0.3900
H 4.3764 -0.2525 -1.2202
C -1.6665 1.9116 0.3206
H -1.8343 1.8691 1.4002
H 0.4347 -1.3713 -0.5327
H 2.6847 -2.2413 -1.4142
C 1.9424 -1.0235 0.9934
O 0.0293 0.2842 0.6179
C 3.2892 -2.4651 -0.5334
H -0.8831 0.6272 -1.1996
H 4.5284 0.5725 0.3241
H 3.3551 -3.9446 1.0336
H 2.3586 1.5419 0.1811
O 1.5668 0.1546 -1.1223
C -1.1495 0.5635 -0.1421
C 2.7004 -3.6584 0.1991
H -3.7213 3.5470 1.2224
H -4.3971 3.9091 -0.3757
C -2.9654 2.3070 -0.3818
C 3.8339 0.0242 -0.3149
H 4.2973 -2.7077 -0.8777
C -3.4795 -0.1517 -0.6874
O -2.7391 2.4249 -1.7923
H -2.0657 3.0959 -1.9283
H 2.9199 1.6083 -1.4903
H -1.8191 -1.4808 -0.2759
SMILES: C[C@]1(O)CCC[C@H](O[C@H]2OCC[C@@H]3CCOC[C@@H]32)C1